# Calculated bond dissociation enthalpies (gas phase, 298.15 K, ±0.4 kcal/mol)

## FCCP

bond: radicals formed; bond dissociation enthalpy (kcal/mol)
C-F: fluorine atom ([F]) + [CH2]CP; 111.6
C-H: F[CH]CP + hydrogen atom ([H]); 98.6
C-H: FC[CH]P + hydrogen atom ([H]); 97.9
C-C: [CH2]F + [CH2]P; 88.3
P-H: FCC[PH] + hydrogen atom ([H]); 82.4
C-P: [CH2]CF + [PH2]; 72.1

## FCP

C-F: fluorine atom ([F]) + [CH2]P; 105.5
C-H: F[CH]P + hydrogen atom ([H]); 96.4
P-H: FC[PH] + hydrogen atom ([H]); 82.5
C-P: [CH2]F + [PH2]; 69.9